## Geometry and vibrations of CC(=O)O[C@@H](Cc1cccs1)S(C)(=O)=O, C9H12O4S2 (computed, gas phase, Å, at the energy minimum)

Harmonic vibrations (cm^-1): 21, 41, 45, 55, 69, 102, 104, 150, 174, 203, 234, 246, 260, 298, 309, 348, 433, 473, 490, 527, 531, 577, 599, 609, 654, 685, 711, 757, 782, 819, 849, 854, 872, 918, 952, 970, 984, 1008, 1049, 1068, 1073, 1100, 1112, 1177, 1193, 1232, 1251, 1260, 1298, 1348, 1356, 1372, 1385, 1399, 1411, 1453, 1464, 1479, 1480, 1483, 1485, 1581, 1813, 3065, 3065, 3065, 3107, 3122, 3141, 3170, 3185, 3185, 3208, 3226, 3255
Zero-point energy: 5.569 eV
Entropy at 298.15 K (vibrations below 60 cm^-1 counted as 60): 538.4 J/(mol K)
Rotational constants (GHz): 0.768, 0.344, 0.276

27
C9H12O4S2
H 1.585 0.117 -1.912
C -0.721 -3.348 -0.553
H 0.227 4.702 1.032
H -0.721 -0.426 -0.996
C -1.232 -0.670 1.378
H -2.240 -0.593 3.240
H -0.817 0.471 3.107
O -2.199 -0.761 0.672
C 0.643 2.612 -1.563
O 1.813 -2.786 -0.369
C 0.211 -0.695 -0.502
H -1.642 -2.929 -0.948
H 0.035 4.742 -1.587
S 0.641 -2.355 -1.071
H 0.640 2.395 -2.621
O 0.639 -2.285 -2.504
C 1.349 0.249 -0.857
C 0.319 3.879 -1.006
C 0.412 3.885 0.355
O 0.045 -0.701 0.906
C 0.975 1.678 -0.621
S 0.890 2.356 0.961
H -0.739 -3.397 0.531
H -0.583 -1.258 3.316
C -1.227 -0.508 2.864
H -0.529 -4.333 -0.973
H 2.227 -0.041 -0.278